**Bonds broken and formed (calculated, gas phase, 298.15 K, bond dissociation enthalpies in kJ/mol, from a machine-learned potential, ±3 kJ/mol)**

COc1ccc(C=CC(=O)C[Si](C)(C)C)cc1 + N -> C[Si](C)(C)N + COc1ccc(C=CC(C)=O)cc1: ΔH -43.7 kJ/mol
  broken: Si-C in COc1ccc(C=CC(=O)C[Si](C)(C)C)cc1 368.2, N-H in N 448.6
  formed: Si-N in C[Si](C)(C)N 458.6, C-H in COc1ccc(C=CC(C)=O)cc1 401.9

COc1ccc(CC(=O)C=CC(F)F)cc1 + OO -> OC(F)F + COc1ccc(CC(=O)C=CO)cc1: ΔH -325.7 kJ/mol
  broken: C-C in COc1ccc(CC(=O)C=CC(F)F)cc1 434.1, O-O in OO 209.5
  formed: C-O in OC(F)F 468.1, C-O in COc1ccc(CC(=O)C=CO)cc1 501.2